Calculated positions (Å) and forces (eV/Å, ±0.009), a distorted molecule. Atoms in the order of the SMILES, hydrogens last

# FC(F)(F)c1ccc([C@@H]2CC[C@@H]([C@@H]3CO3)C2)cc1

Energy above the relaxed shape: 2.01 eV

atom	x (Å)	y (Å)	z (Å)	Fx (eV/Å)	Fy (eV/Å)	Fz (eV/Å)
F1	2.60	-5.12	-0.93	0.56	1.32	-0.69
C2	2.91	-3.98	-1.70	-1.09	-1.72	1.65
F3	4.21	-3.88	-1.77	0.89	0.08	0.20
F4	2.49	-4.29	-2.91	-0.51	0.07	-0.98
C5	2.27	-2.79	-1.10	-1.23	2.89	0.15
C6	2.87	-1.48	-1.32	-4.27	-2.55	3.67
C7	2.28	-0.39	-0.66	1.07	0.26	-2.70
C8	1.00	-0.51	-0.16	-0.06	2.58	1.08
C9	0.35	0.77	0.34	-1.35	-0.47	1.70
C10	0.09	0.83	1.87	4.81	-1.67	1.62
C11	-0.95	1.82	2.15	-0.36	0.31	-3.69
C12	-1.92	1.45	0.96	-2.78	1.03	2.85
C13	-2.93	2.56	0.72	1.28	0.45	-1.24
C14	-3.46	2.86	-0.60	0.45	-0.96	-1.53
O15	-2.40	3.69	-0.08	-0.82	-0.85	0.21
C16	-1.08	1.06	-0.15	1.30	-0.81	-5.09
C17	0.34	-1.70	-0.02	3.44	-0.16	-1.48
C18	0.97	-2.83	-0.45	1.32	-2.87	-1.87
H19	3.80	-1.52	-1.68	3.59	0.54	-1.76
H20	2.74	0.61	-0.88	-0.59	-0.99	0.76
H21	0.95	1.60	0.16	1.11	1.13	-0.81
H22	1.12	1.03	2.45	-2.12	-0.31	-1.16
H23	-0.15	-0.20	2.16	-0.51	0.19	0.37
H24	-1.47	1.73	3.02	-0.91	-0.03	2.42
H25	-0.59	2.83	1.95	-0.06	0.01	0.33
H26	-2.57	0.61	1.30	0.73	0.37	-0.17
H27	-3.50	2.91	1.54	-0.34	0.09	0.83
H28	-3.13	2.14	-1.45	-0.61	1.37	1.27
H29	-4.44	3.33	-0.73	0.56	-0.18	0.08
H30	-1.46	0.13	-0.67	0.23	1.19	0.46
H31	-0.96	1.87	-0.98	-0.64	-1.26	1.46
H32	-0.54	-1.73	0.43	-3.65	-0.24	1.61
H33	0.46	-3.83	-0.47	0.57	1.19	0.45